Calculated isomers (isolated molecules, 298.15 K):

C5H5FN2O2 (±1.9 kJ/mol)

| isomer | ΔH relative to the lowest isomer listed (kJ/mol) |
| --- | --- |
| Nc1oncc1C(=O)CF | 125.7 |
| CC(=O)Nc1cc(F)on1 | 117.1 |
| CC(=O)Nc1cc(F)no1 | 116.6 |
| NC(=O)c1cc(CF)no1 | 105.6 |
| COC(=O)c1cc(F)[nH]n1 | 73.6 |
| COC(=O)c1cc(F)n[nH]1 | 49.4 |
| O=C(O)c1cc(CF)[nH]n1 | 12.8 |
| O=C(O)c1cc(CF)n[nH]1 | 6.2 |
| COC(=O)c1c[nH]c(F)n1 | 5.7 |
| O=C(O)Cc1cc(F)n[nH]1 | 5.5 |
| CC(=O)Oc1c[nH]c(F)n1 | 3.3 |
| CC(=O)Oc1nc(F)c[nH]1 | 0.0 |

C6H7NO (±0.8 kJ/mol)

| isomer | ΔH relative to the lowest isomer listed (kJ/mol) |
| --- | --- |
| N#C/C=C\[C@H]1C[C@@H]1O | 6.4 |
| N#C/C=C/[C@H]1C[C@H]1O | 3.0 |
| N#C/C=C/[C@H]1C[C@@H]1O | 2.8 |
| N#C/C=C\[C@H]1C[C@H]1O | 0.0 |

C11H21NO (±1 kJ/mol)

| isomer | ΔH relative to the lowest isomer listed (kJ/mol) |
| --- | --- |
| C1CCO[C@H]2CCCCN[C@H]2CC1 | 2.5 |
| C1CCO[C@H]2CCCCN[C@@H]2CC1 | 0.0 |

C13H15NO (±1 kJ/mol)

| isomer | ΔH relative to the lowest isomer listed (kJ/mol) |
| --- | --- |
| C=CC/C=N/C(=O)CCc1ccccc1 | 0.7 |
| C=CC/C=N\C(=O)CCc1ccccc1 | 0.0 |

C11H22N2O (±1 kJ/mol)

| isomer | ΔH relative to the lowest isomer listed (kJ/mol) |
| --- | --- |
| CCO[C@H]1CN[C@@H]2CCCCNC[C@@H]21 | 6.3 |
| CCO[C@H]1CN[C@H]2CCCCNC[C@H]21 | 5.8 |
| CCO[C@H]1CN[C@H]2CCCCNC[C@@H]21 | 3.0 |
| CCO[C@H]1CN[C@@H]2CCCCNC[C@H]21 | 0.0 |

C9H15N (±0.8 kJ/mol)

| isomer | ΔH relative to the lowest isomer listed (kJ/mol) |
| --- | --- |
| CC[C@@H]1CC[C@@H](C#N)CC1 | 0.3 |
| CC[C@@H]1CC[C@H](C#N)CC1 | 0.0 |

C9H17N7OS2 (±1.2 kJ/mol)

| isomer | ΔH relative to the lowest isomer listed (kJ/mol) |
| --- | --- |
| CN(C)[C@H](Cc1nnns1)N1[C@@H](S)CN[C@H]1C(N)=O | 6.9 |
| CN(C)[C@H](Cc1nnns1)N1[C@H](C(N)=O)NC[C@H]1S | 4.8 |
| CN(C)[C@H](Cc1nnns1)N1[C@H](S)CN[C@@H]1C(N)=O | 0.8 |
| CN(C)[C@H](Cc1nnns1)N1[C@@H](S)CN[C@@H]1C(N)=O | 0.0 |

C7H7NO3 (±0.9 kJ/mol)

| isomer | ΔH relative to the lowest isomer listed (kJ/mol) |
| --- | --- |
| CC(=O)CC(=O)/C=C(/O)C#N | 37.1 |
| CC(=O)CC(=O)/C=C(\O)C#N | 0.0 |